A distorted molecule, calculated positions (Å) and forces (eV/Å, ±0.009). Atoms in the order of the SMILES, hydrogens last

**C=CCC(=O)[C@H](O)Br**

Energy above the relaxed shape: 2.293 eV

atom x y z Fx Fy Fz
C1 -1.232 -1.139 -1.755 -10.275 6.700 0.704
C2 -1.088 0.112 -1.344 -0.365 0.563 2.388
C3 0.312 0.623 -0.907 -2.482 -3.220 1.833
C4 0.377 0.841 0.571 -1.017 6.389 -0.680
O5 0.168 2.013 1.117 0.660 -5.018 -1.912
C6 0.781 -0.276 1.336 1.292 -1.688 4.705
O7 0.503 -0.108 2.697 0.125 -3.410 -1.422
Br8 2.844 -0.409 1.126 -0.618 0.236 -0.200
H9 -2.255 -1.525 -1.979 0.875 0.453 0.185
H10 -0.579 -1.743 -1.846 8.764 -7.391 -1.326
H11 -1.991 0.757 -0.987 1.757 -1.072 -1.184
H12 1.084 -0.045 -1.200 0.542 -0.565 -0.420
H13 0.329 1.474 -1.381 1.074 4.806 -2.267
H14 0.543 -1.312 1.095 -0.361 0.572 -0.451
H15 0.470 0.773 2.959 0.027 2.644 0.048